## Calculated acidities (isolated molecules, 298.15 K, ±2 kJ/mol)

### O=[N+]([O-])c1cccc2cc(CO)[nH]c12

ion formed: atom; deprotonation enthalpy (kJ/mol)
O=[N+]([O-])c1cccc2cc(CO)[n-]c12: N; 1410.7
O=[N+]([O-])c1cccc2cc(C[O-])[nH]c12: O; 1485.3

### O=[N+]([O-])c1cccc2cc(Cl)[nH]c12

O=[N+]([O-])c1cccc2cc(Cl)[n-]c12: N; 1401.0

### O=[N+]([O-])c1cccc2cc(O)[nH]c12

O=[N+]([O-])c1cccc2cc([O-])[nH]c12: O; 1357.3
O=[N+]([O-])c1cccc2cc(O)[n-]c12: N; 1405.3

### O=[N+]([O-])c1cccc2cc(S)[nH]c12

O=[N+]([O-])c1cccc2cc([S-])[nH]c12: S; 1347.5
O=[N+]([O-])c1cccc2cc(S)[n-]c12: N; 1412.1